**Enthalpies of isomers, calculated (isolated molecules, 298.15 K, machine-learned potential, ±0.18 kcal/mol)**

C6H7N:

isomer	enthalpy above the lowest of these (kcal/mol)
C=C/C=N/C#CC	0.0
C=C/C=N\C#CC	0.9

C12H22N2:

isomer	enthalpy above the lowest of these (kcal/mol)
C1CC[C@@]23CCNC[C@@H]2CCN[C@@H]3C1	0.0
C1CC[C@@]23CCNC[C@@H]2CCN[C@H]3C1	3.1
C1CC[C@@]23CCNC[C@H]2CCN[C@H]3C1	4.9
C1CC[C@@]23CCNC[C@H]2CCN[C@@H]3C1	14.7

C5H9NO2:

isomer	enthalpy above the lowest of these (kcal/mol)
C=CC/C(CO)=N\O	0.0
C=CC/C(CO)=N/O	1.0